**Reaction enthalpies from bond strengths (computed, isolated molecules, 298.15 K, bond dissociation enthalpies in kJ/mol, machine-learned potential, ±2 kJ/mol)**

CC(C)(C)c1cocc1C#N + ClCl (chlorine) -> CC(C)(Cl)c1cocc1C#N + CCl (chloromethane); broken C-C in CC(C)(C)c1cocc1C#N 367, Cl-Cl in ClCl (chlorine) 242; formed C-Cl in CC(C)(Cl)c1cocc1C#N 349, C-Cl in CCl (chloromethane) 350; ΔH 609 - 699 = -90 kJ/mol